## Calculated reaction enthalpies from bond strengths (isolated molecules, 298.15 K, bond dissociation enthalpies in kcal/mol, ±0.5 kcal/mol)

N#CC=C=COc1ccccc1 + ClCl (chlorine) -> Cl (hydrogen chloride) + N#CC=C=COc1ccc(Cl)cc1; broken H-C in N#CC=C=COc1ccccc1 113.5, Cl-Cl in ClCl (chlorine) 57.8; formed H-Cl in Cl (hydrogen chloride) 103.0, C-Cl in N#CC=C=COc1ccc(Cl)cc1 97.0; ΔH 171.3 - 200.0 = -28.7 kcal/mol

Nc1ncccn1 + Br (hydrogen bromide) -> Brc1ncccn1 + N (ammonia); broken C-N in Nc1ncccn1 111.3, Br-H in Br (hydrogen bromide) 87.2; formed C-Br in Brc1ncccn1 77.6, N-H in N (ammonia) 107.2; ΔH 198.5 - 184.8 = 13.7 kcal/mol